## Electron affinities of radicals (calculated, isolated molecules, 298.15 K, ±0.02 eV)

radical: anion; electron affinity (eV)
O=CC[C](CCBr)C(=O)O: O=CC[C-](CCBr)C(=O)O; 2.244
CSC[N]c1cccc(Br)c1: CSC[N-]c1cccc(Br)c1; 2.296
C=CCCC(CN)C[S]: C=CCCC(CN)C[S-]; 2.334
CC(C)(C)c1ccc2cccc(C([NH])=O)c2c1: CC(C)(C)c1ccc2cccc(C([NH-])=O)c2c1; 3.163
[O]C(=O)C(CC=O)CCBr: O=CCC(CCBr)C(=O)[O-]; 3.998